# Geometry and vibrations (calculated, gas phase, Å, at the energy minimum)

## CN(/C=C/P(C)C)CC(=O)O, C7H14NO2P

25
C7H14NO2P
H -0.106 -2.141 0.612
H 1.179 3.022 0.394
C -0.159 -1.700 -2.714
H -0.863 -1.124 -3.310
H -1.464 1.463 2.790
H -2.312 2.976 2.415
C -0.516 0.498 0.227
H -1.163 0.452 -1.768
H 0.365 -3.225 -0.685
H 0.857 -1.464 -3.039
H -0.352 -2.758 -2.886
C 0.366 -2.180 -0.370
P -1.098 2.183 0.463
C 1.819 -1.758 -0.224
C -2.043 1.992 2.030
H 0.191 3.950 1.528
H 0.817 2.358 1.999
N -0.370 -1.396 -1.311
H -2.961 1.438 1.837
C -0.689 -0.103 -0.967
O 2.376 -2.328 0.863
O 2.419 -1.041 -0.976
H 3.300 -2.048 0.875
C 0.419 2.946 1.170
H -0.014 -0.011 1.046

Vibrational wavenumbers, cm⁻¹: 34, 39, 54, 90, 133, 145, 170, 202, 215, 230, 244, 278, 293, 307, 355, 421, 479, 515, 529, 648, 669, 689, 719, 778, 831, 835, 866, 886, 902, 946, 966, 983, 1018, 1109, 1150, 1161, 1199, 1235, 1312, 1316, 1324, 1329, 1377, 1401, 1425, 1458, 1466, 1467, 1470, 1476, 1481, 1492, 1534, 1664, 1829, 3020, 3022, 3023, 3057, 3094, 3106, 3107, 3107, 3120, 3127, 3128, 3134, 3165, 3770
Zero-point energy: 130.3 kcal/mol
Entropy at 298.15 K (vibrations below 60 cm^-1 counted as 60): 490.6 J/(mol K)
Rotational constants (GHz): 1.383, 0.497, 0.433

## CN(/C=C\P(C)C)CC(=O)O, C7H14NO2P

25
C7H14NO2P
C -0.325 0.246 1.556
H 1.148 3.472 -0.609
H 1.060 -2.693 0.842
H -0.303 -2.830 2.702
C -0.225 -2.008 -0.698
H -0.153 -2.788 -2.391
C -0.071 1.211 0.646
C -0.867 -1.953 2.386
H -1.632 1.089 -1.958
H -1.751 -2.280 1.832
H -1.191 -1.416 3.275
H -0.391 2.201 0.961
C 0.660 -1.736 0.502
C -0.824 1.820 -1.947
H 2.027 2.819 -2.007
N -0.011 -1.093 1.591
H -0.527 2.028 -2.975
H 2.549 2.410 -0.370
O -1.384 -1.706 -0.798
H -0.837 0.549 2.462
H 1.497 -1.132 0.156
O 0.455 -2.669 -1.650
H -1.182 2.742 -1.485
C 1.680 2.601 -0.997
P 0.601 1.114 -1.028

Vibrational wavenumbers, cm⁻¹: 33, 52, 67, 90, 135, 162, 172, 203, 219, 223, 232, 271, 295, 302, 406, 465, 487, 493, 633, 643, 678, 703, 717, 724, 733, 832, 866, 889, 896, 940, 969, 975, 1006, 1099, 1149, 1167, 1200, 1235, 1312, 1320, 1325, 1334, 1412, 1424, 1433, 1453, 1465, 1467, 1471, 1475, 1482, 1492, 1534, 1663, 1820, 3016, 3020, 3023, 3055, 3089, 3106, 3108, 3109, 3116, 3128, 3129, 3131, 3152, 3770
Zero-point energy: 130.4 kcal/mol
Entropy at 298.15 K (vibrations below 60 cm^-1 counted as 60): 485.5 J/(mol K)
Rotational constants (GHz): 1.280, 0.694, 0.554

## COC(=O)COC(=N)Cc1ccc(C)cc1, C12H15NO3

31
C12H15NO3
H 2.766 -2.394 -2.709
C -0.728 -1.286 -1.533
O -0.825 2.835 3.756
H 2.114 -4.714 -2.505
C -0.473 -2.627 -1.788
C 0.265 1.453 0.076
C 1.048 -4.500 -2.514
C -1.054 2.623 2.453
H 0.564 -5.141 -1.779
O 0.005 2.764 0.290
C 0.096 3.173 1.636
H -1.993 1.302 4.520
H 2.319 -0.017 -2.248
H 0.031 4.259 1.630
H -1.710 -0.979 -1.196
H 0.660 -4.773 -3.496
C 1.781 -2.089 -2.380
H 0.623 1.775 -1.980
O -2.044 2.111 2.009
H 1.035 2.861 2.088
H -1.033 1.378 -1.576
C 1.528 -0.746 -2.122
H -1.557 2.637 5.623
H -2.809 2.868 4.370
N 0.659 0.706 1.018
C 0.270 -0.326 -1.698
H 0.805 -0.238 0.673
C 0.006 1.114 -1.370
C 0.785 -3.050 -2.218
H -1.261 -3.356 -1.650
C -1.872 2.377 4.620

Vibrational wavenumbers, cm⁻¹: 17, 20, 26, 36, 57, 66, 108, 145, 158, 179, 222, 260, 283, 315, 345, 374, 375, 413, 450, 496, 547, 565, 580, 652, 668, 720, 734, 778, 824, 854, 861, 867, 904, 918, 951, 966, 986, 1012, 1023, 1042, 1050, 1066, 1068, 1130, 1152, 1186, 1202, 1204, 1219, 1230, 1245, 1254, 1300, 1317, 1326, 1349, 1403, 1418, 1428, 1444, 1472, 1473, 1481, 1496, 1497, 1503, 1509, 1559, 1624, 1667, 1718, 1821, 3040, 3054, 3067, 3086, 3099, 3107, 3129, 3145, 3150, 3167, 3168, 3183, 3183, 3186, 3516
Zero-point energy: 160.0 kcal/mol
Entropy at 298.15 K (vibrations below 60 cm^-1 counted as 60): 545.1 J/(mol K)
Rotational constants (GHz): 1.311, 0.208, 0.194

## C=C[C@H](C[C@H](C=C)C(=C)C)C(F)(F)F, C11H15F3

29
C11H15F3
H 0.538 -0.205 -2.886
C 0.329 0.100 1.595
H 2.397 -0.429 1.484
H 0.606 -1.224 -0.037
H 0.185 -3.495 0.554
H 1.448 -1.461 2.542
H -1.473 -0.744 -1.259
C -0.238 -0.767 0.486
H 0.096 1.786 -0.580
C 0.815 0.485 -2.096
H 2.882 0.290 -2.448
H -1.328 -3.922 1.526
H 2.396 1.431 -1.076
C -0.309 1.066 -1.291
H 0.160 1.778 2.852
F -1.819 1.084 -3.118
H 1.893 0.169 3.072
C -1.244 1.854 -2.182
H -1.163 1.606 1.581
C -1.045 -1.877 1.104
C -1.091 -0.018 -0.540
C -0.258 1.218 2.027
C 1.587 -0.428 2.216
H -1.947 -1.567 1.624
C -0.713 -3.166 1.060
H -1.958 0.427 -0.051
C 2.099 0.748 -1.862
F -0.609 2.841 -2.821
F -2.235 2.419 -1.477

Vibrational wavenumbers, cm⁻¹: 20, 53, 61, 70, 76, 83, 114, 181, 200, 214, 244, 251, 296, 322, 360, 381, 410, 416, 480, 533, 547, 558, 578, 644, 684, 724, 732, 798, 865, 908, 918, 938, 950, 950, 972, 1004, 1019, 1020, 1023, 1066, 1085, 1112, 1126, 1165, 1167, 1219, 1240, 1266, 1284, 1293, 1318, 1324, 1335, 1364, 1392, 1403, 1411, 1450, 1457, 1468, 1488, 1499, 1509, 1686, 1696, 1702, 3026, 3036, 3051, 3085, 3088, 3101, 3128, 3137, 3144, 3146, 3146, 3158, 3230, 3234, 3240
Zero-point energy: 148.8 kcal/mol
Entropy at 298.15 K (vibrations below 60 cm^-1 counted as 60): 524.6 J/(mol K)
Rotational constants (GHz): 0.988, 0.402, 0.384

## CS[C@@H]1NCC[C@@H]2SC[C@@H](Br)[C@H](C(C)C)[C@H]21, C12H22BrNS2

38
C12H22BrNS2
H -1.512 3.652 0.354
C -1.972 2.834 0.906
H -2.862 2.511 0.361
H -1.089 -0.161 2.377
H -1.099 2.585 -1.417
C -1.693 0.713 2.144
C -0.663 0.900 -0.164
N 1.056 -2.598 0.025
C 0.062 -1.608 -0.375
C 2.413 -2.250 -0.386
H -1.786 -3.387 -1.796
H -0.907 -4.307 -0.548
H 0.009 -1.607 -1.469
C 0.978 2.721 -0.973
H -1.575 0.404 -0.506
H -2.671 -4.099 -0.436
H 2.905 -0.775 1.118
H 1.011 -2.696 1.034
H -2.302 3.238 1.863
S -1.556 -2.136 0.245
Br -0.184 1.019 -3.015
H 3.091 -2.997 0.024
H -2.646 0.356 1.750
H 0.565 -0.245 1.186
H 3.818 -0.604 -0.384
C -1.737 -3.634 -0.738
H 0.697 3.548 -0.320
H -0.097 2.029 1.578
C -0.276 1.900 -1.248
H 1.766 0.049 -1.573
H 2.462 -2.331 -1.475
C 1.797 0.139 -0.487
C -1.029 1.655 1.142
C 2.836 -0.843 0.028
H -1.889 1.240 3.077
S 2.302 1.830 -0.101
C 0.418 -0.184 0.102
H 1.362 3.139 -1.901

Vibrational wavenumbers, cm⁻¹: 45, 66, 72, 90, 101, 114, 130, 137, 152, 185, 211, 237, 243, 254, 262, 286, 314, 333, 348, 386, 393, 408, 437, 445, 483, 513, 567, 627, 686, 732, 746, 805, 816, 830, 857, 862, 899, 917, 933, 945, 963, 979, 979, 987, 998, 1011, 1046, 1066, 1104, 1117, 1138, 1150, 1163, 1177, 1188, 1196, 1198, 1217, 1248, 1257, 1273, 1279, 1293, 1325, 1336, 1342, 1351, 1357, 1364, 1367, 1379, 1386, 1388, 1393, 1410, 1428, 1469, 1476, 1479, 1492, 1494, 1495, 1496, 1504, 1512, 1523, 3015, 3024, 3025, 3028, 3029, 3033, 3036, 3046, 3052, 3054, 3072, 3086, 3097, 3101, 3109, 3114, 3115, 3124, 3137, 3142, 3160, 3490
Zero-point energy: 206.9 kcal/mol
Entropy at 298.15 K (vibrations below 60 cm^-1 counted as 60): 568.6 J/(mol K)
Rotational constants (GHz): 0.370, 0.280, 0.270